Isomers, computed (gas phase, 298.15 K):

C18H27N5O (±0.015 eV):

{"isomer": "CC(C)(C)[C@H]1CO[C@H]2[C@@H](CNC[C@H]2/C=N\\C=C/c2cncnn2)C1", "delta_h_relative_to_the_lowest_isomer_listed_ev": 0.000}
{"isomer": "CC(C)(C)[C@H]1CO[C@@H]2[C@H](CNC[C@@H]2/C=N/C=C\\c2cncnn2)C1", "delta_h_relative_to_the_lowest_isomer_listed_ev": 0.144}
{"isomer": "CC(C)(C)[C@H]1CO[C@@H]2[C@H](CNC[C@H]2/C=N/C=C\\c2cncnn2)C1", "delta_h_relative_to_the_lowest_isomer_listed_ev": 0.275}
{"isomer": "CC(C)(C)[C@H]1CO[C@@H]2[C@H](CNC[C@@H]2/C=N\\C=C/c2cncnn2)C1", "delta_h_relative_to_the_lowest_isomer_listed_ev": 0.313}

C13H26BFO5Si (±0.013 eV):

{"isomer": "C[Si](C)(CO)[C@H]1OCCC[C@H]1C[C@@]1(F)OCC[C@@H]1B(O)O", "delta_h_relative_to_the_lowest_isomer_listed_ev": 0.000}
{"isomer": "C[Si](C)(CO)[C@H]1OCCC[C@H]1C[C@@]1(F)OCC[C@H]1B(O)O", "delta_h_relative_to_the_lowest_isomer_listed_ev": 0.144}
{"isomer": "C[Si](C)(CO)[C@H]1OCCC[C@H]1C[C@]1(F)OCC[C@@H]1B(O)O", "delta_h_relative_to_the_lowest_isomer_listed_ev": 0.233}
{"isomer": "C[Si](C)(CO)[C@H]1OCCC[C@@H]1C[C@]1(F)OCC[C@H]1B(O)O", "delta_h_relative_to_the_lowest_isomer_listed_ev": 0.285}

C9H15F3O2S (±0.011 eV):

{"isomer": "C[C@H]1S[C@@H](CCO)OCC[C@@H]1C(F)(F)F", "delta_h_relative_to_the_lowest_isomer_listed_ev": 0.000}
{"isomer": "C[C@H]1S[C@@H](CCO)OCC[C@H]1C(F)(F)F", "delta_h_relative_to_the_lowest_isomer_listed_ev": 0.059}
{"isomer": "C[C@H]1S[C@H](CCO)OCC[C@@H]1C(F)(F)F", "delta_h_relative_to_the_lowest_isomer_listed_ev": 0.063}
{"isomer": "C[C@H]1S[C@H](CCO)OCC[C@H]1C(F)(F)F", "delta_h_relative_to_the_lowest_isomer_listed_ev": 0.071}

C13H11NO (±0.03 eV):

{"isomer": "CC(=O)C=C=CCc1ccc(C#N)cc1", "delta_h_relative_to_the_lowest_isomer_listed_ev": 0.000}
{"isomer": "C(=CCc1ccco1)=Cc1ccncc1", "delta_h_relative_to_the_lowest_isomer_listed_ev": 0.649}

C12H13Cl (±0.01 eV):

{"isomer": "C=C[C@H]1CC[C@@H]1c1ccc(Cl)cc1", "delta_h_relative_to_the_lowest_isomer_listed_ev": 0.000}
{"isomer": "C=C[C@H]1CC[C@H]1c1ccc(Cl)cc1", "delta_h_relative_to_the_lowest_isomer_listed_ev": 0.070}

C15H21NO3 (±0.013 eV):

{"isomer": "CCO[C@]1(NC(=O)c2ccccc2)CCCC[C@@H]1O", "delta_h_relative_to_the_lowest_isomer_listed_ev": 0.000}
{"isomer": "CCO[C@]1(NC(=O)c2ccccc2)CCCC[C@H]1O", "delta_h_relative_to_the_lowest_isomer_listed_ev": 0.028}

C6H11F3N2O (±0.01 eV):

{"isomer": "N[C@H]1NCCC[C@@H]1OC(F)(F)F", "delta_h_relative_to_the_lowest_isomer_listed_ev": 0.000}
{"isomer": "N[C@H]1NCCC[C@H]1OC(F)(F)F", "delta_h_relative_to_the_lowest_isomer_listed_ev": 0.041}

C6H11BrO (±0.016 eV):

{"isomer": "CC(C)(C)CC(=O)Br", "delta_h_relative_to_the_lowest_isomer_listed_ev": 0.000}
{"isomer": "CC(=O)C[C@H](C)CBr", "delta_h_relative_to_the_lowest_isomer_listed_ev": 0.198}
{"isomer": "CC(C)CC(=O)CBr", "delta_h_relative_to_the_lowest_isomer_listed_ev": 0.388}
{"isomer": "O=CCCCCCBr", "delta_h_relative_to_the_lowest_isomer_listed_ev": 0.620}
{"isomer": "O[C@H](CBr)CC1CC1", "delta_h_relative_to_the_lowest_isomer_listed_ev": 1.262}